Enthalpies of isomers, computed (gas phase, 298.15 K)

C8H12O2S (±0.009 eV):

isomer                          enthalpy above the lowest of these (eV)
C#CC[C@@H]1CC[C@H]1S(C)(=O)=O   0.000
C#CC[C@@H]1CC[C@@H]1S(C)(=O)=O  0.099

C10H12FNO (±0.02 eV):

isomer                enthalpy above the lowest of these (eV)
CCNC(=O)Cc1ccc(F)cc1  0.000
O=C(CCc1ccccc1)NCF    0.028
CCC(=O)NCc1ccc(F)cc1  0.042
Cc1ccc(CNC(=O)CF)cc1  0.083
O=C(CF)NCCc1ccccc1    0.121

C13H22N8O2 (±0.014 eV):

isomer                                            enthalpy above the lowest of these (eV)
CO/C=C\N(C)c1[nH]nnc1CN[C@@](O)(c1nnc[nH]1)C(C)C  0.000
CO/C=C/N(C)c1[nH]nnc1CN[C@@](O)(c1nnc[nH]1)C(C)C  0.096